**Bond dissociation enthalpies of O=CCC(C=O)CCl, computed (gas phase, 298.15 K, ±1.9 kJ/mol)**

| bond | radicals formed | bond dissociation enthalpy (kJ/mol) |
| --- | --- | --- |
| C-C | formyl radical, [CH]=O + [CH2]C(C=O)CCl | 356 |
| C-C | [CH2]C=O + O=C[CH]CCl | 315 |
| C-C | O=CC[CH]CCl + formyl radical, [CH]=O | 342 |
| C-C | O=C[CH]CC=O + [CH2]Cl | 332 |
| C-Cl | [CH2]C(C=O)CC=O + chlorine atom, [Cl] | 353 |
| C-H | O=[C]CC(C=O)CCl + hydrogen atom, [H] | 378 |
| C-H | O=C[CH]C(C=O)CCl + hydrogen atom, [H] | 389 |
| C-H | O=CC[C](C=O)CCl + hydrogen atom, [H] | 372 |
| C-H | O=[C]C(CCl)CC=O + hydrogen atom, [H] | 377 |
| C-H | O=CCC([CH]Cl)C=O + hydrogen atom, [H] | 411 |